Bond dissociation enthalpies, calculated (gas phase, 298.15 K, some bonds left out, machine-learned potential, ±2 kJ/mol)

**CC(=O)C12CNCCC1CSO2**

| bond | radicals formed | bond dissociation enthalpy (kJ/mol) |
| --- | --- | --- |
| C-H | CC(=O)C12CNC[CH]C1CSO2 + hydrogen atom, [H] | 418 |
| N-H | CC(=O)C12C[N]CCC1CSO2 + hydrogen atom, [H] | 408 |
| C-H | CC(=O)C12CNCC[C]1CSO2 + hydrogen atom, [H] | 407 |
| C-H | [CH2]C(=O)C12CNCCC1CSO2 + hydrogen atom, [H] | 399 |
| C-H | CC(=O)C12CN[CH]CC1CSO2 + hydrogen atom, [H] | 396 |
| C-H | CC(=O)C12[CH]NCCC1CSO2 + hydrogen atom, [H] | 392 |
| C-H | CC(=O)C12CNCCC1[CH]SO2 + hydrogen atom, [H] | 382 |
| C-C | methyl radical, [CH3] + O=[C]C12CNCCC1CSO2 | 361 |
| C-C | acetyl radical, C[C]=O + C1CC2CSO[C]2CN1 | 340 |

**C=C(C)C(CO)CCC#N**

| bond | radicals formed | bond dissociation enthalpy (kJ/mol) |
| --- | --- | --- |
| C-C | [CH2]CC(CO)C(=C)C + [C]#N | 505 |
| C-H | [CH]=C(C)C(CO)CCC#N + hydrogen atom, [H] | 469 |
| O-H | C=C(C)C(C[O])CCC#N + hydrogen atom, [H] | 440 |
| C-H | C=C(C)C([CH]CC#N)CO + hydrogen atom, [H] | 420 |
| C-C | C=[C]C(CO)CCC#N + methyl radical, [CH3] | 413 |
| C-C | C=[C]C + N#CCC[CH]CO | 411 |
| C-O | [CH2]C(CCC#N)C(=C)C + hydroxyl radical, [OH] | 396 |
| C-H | C=C(C)C([CH]O)CCC#N + hydrogen atom, [H] | 395 |
| C-H | C=C(C)C(CO)C[CH]C#N + hydrogen atom, [H] | 388 |
| C-H | [CH2]C(=C)C(CO)CCC#N + hydrogen atom, [H] | 369 |
| C-H | C=C(C)[C](CO)CCC#N + hydrogen atom, [H] | 368 |
| C-C | [CH2]C(CO)C(=C)C + [CH2]C#N | 350 |
| C-C | C=C(C)[CH]CO + [CH2]CC#N | 332 |
| C-C | C=C(C)[CH]CCC#N + [CH2]O | 309 |

**C=C(C)c1cccc(CCl)c1**

| bond | radicals formed | bond dissociation enthalpy (kJ/mol) |
| --- | --- | --- |
| C-H | C=C(C)c1cc[c]c(CCl)c1 + hydrogen atom, [H] | 474 |
| C-C | C=[C]C + ClCc1c[c]ccc1 | 472 |
| C-H | C=C(C)c1c[c]cc(CCl)c1 + hydrogen atom, [H] | 472 |
| C-H | C=C(C)c1[c]c(CCl)ccc1 + hydrogen atom, [H] | 469 |
| C-H | C=C(C)c1[c]ccc(CCl)c1 + hydrogen atom, [H] | 468 |
| C-H | [CH]=C(C)c1cccc(CCl)c1 + hydrogen atom, [H] | 467 |
| C-C | C=C(C)c1c[c]ccc1 + [CH2]Cl | 421 |
| C-C | C=[C]c1cccc(CCl)c1 + methyl radical, [CH3] | 392 |
| C-H | [CH2]C(=C)c1cccc(CCl)c1 + hydrogen atom, [H] | 369 |
| C-H | C=C(C)c1cccc([CH]Cl)c1 + hydrogen atom, [H] | 361 |
| C-Cl | [CH2]c1cccc(C(=C)C)c1 + chlorine atom, [Cl] | 300 |

**O=C(OCO)OCc1ccc([N+](=O)[O-])cc1**

| bond | radicals formed | bond dissociation enthalpy (kJ/mol) |
| --- | --- | --- |
| C-H | O=C(OCO)OCc1c[c]c([N+](=O)[O-])cc1 + hydrogen atom, [H] | 481 |
| C-H | O=C(OCO)OCc1[c]cc([N+](=O)[O-])cc1 + hydrogen atom, [H] | 473 |
| O-H | [O]COC(=O)OCc1ccc([N+](=O)[O-])cc1 + hydrogen atom, [H] | 446 |
| C-O | O=[C]OCO + [O]Cc1ccc([N+](=O)[O-])cc1 | 428 |
| C-C | [CH2]OC(=O)OCO + O=[N+]([O-])c1cc[c]cc1 | 427 |
| C-O | O=[C]OCc1ccc([N+](=O)[O-])cc1 + [O]CO | 423 |
| C-O | [CH2]OC(=O)OCc1ccc([N+](=O)[O-])cc1 + hydroxyl radical, [OH] | 421 |
| C-H | O=C(O[CH]O)OCc1ccc([N+](=O)[O-])cc1 + hydrogen atom, [H] | 410 |
| C-O | [O]C(=O)OCc1ccc([N+](=O)[O-])cc1 + [CH2]O | 392 |
| C-H | O=C(O[CH]c1ccc([N+](=O)[O-])cc1)OCO + hydrogen atom, [H] | 354 |
| C-O | [O]C(=O)OCO + [CH2]c1ccc([N+](=O)[O-])cc1 | 319 |

**NC(C(=O)NCC(=O)O)c1ccccc1**

| bond | radicals formed | bond dissociation enthalpy (kJ/mol) |
| --- | --- | --- |
| C-H | NC(C(=O)NCC(=O)O)c1[c]cccc1 + hydrogen atom, [H] | 475 |
| C-H | NC(C(=O)NCC(=O)O)c1cc[c]cc1 + hydrogen atom, [H] | 472 |
| C-H | NC(C(=O)NCC(=O)O)c1c[c]ccc1 + hydrogen atom, [H] | 472 |
| N-H | NC(C(=O)[N]CC(=O)O)c1ccccc1 + hydrogen atom, [H] | 462 |
| O-H | NC(C(=O)NCC([O])=O)c1ccccc1 + hydrogen atom, [H] | 462 |
| C-O | NC(C(=O)NC[C]=O)c1ccccc1 + hydroxyl radical, [OH] | 458 |
| N-H | [NH]C(C(=O)NCC(=O)O)c1ccccc1 + hydrogen atom, [H] | 423 |
| C-N | NC([C]=O)c1ccccc1 + [NH]CC(=O)O | 415 |
| C-N | [NH]C(=O)C(N)c1ccccc1 + [CH2]C(=O)O | 390 |
| C-C | N[CH]C(=O)NCC(=O)O + phenyl radical, [c]1ccccc1 | 374 |
| C-C | [CH2]NC(=O)C(N)c1ccccc1 + O=[C]O | 357 |
| C-H | NC(C(=O)N[CH]C(=O)O)c1ccccc1 + hydrogen atom, [H] | 348 |
| C-H | N[C](C(=O)NCC(=O)O)c1ccccc1 + hydrogen atom, [H] | 319 |
| C-N | amino radical, [NH2] + O=C(O)CNC(=O)[CH]c1ccccc1 | 313 |
| C-C | N[CH]c1ccccc1 + O=[C]NCC(=O)O | 297 |

**CSc1cc(Br)c(C(C)(C)C)o1**

| bond | radicals formed | bond dissociation enthalpy (kJ/mol) |
| --- | --- | --- |
| C-H | CSc1[c]c(Br)c(C(C)(C)C)o1 + hydrogen atom, [H] | 507 |
| C-C | CSc1cc(Br)[c]o1 + tert-butyl radical, C[C](C)C | 460 |
| C-H | [CH2]C(C)(C)c1oc(SC)cc1Br + hydrogen atom, [H] | 428 |
| C-H | [CH2]Sc1cc(Br)c(C(C)(C)C)o1 + hydrogen atom, [H] | 401 |
| C-S | C[S] + CC(C)(C)c1o[c]cc1Br | 393 |
| C-Br | CSc1c[c]c(C(C)(C)C)o1 + bromine atom, [Br] | 354 |
| C-C | CSc1cc(Br)c([C](C)C)o1 + methyl radical, [CH3] | 304 |
| C-S | methyl radical, [CH3] + CC(C)(C)c1oc([S])cc1Br | 248 |

**COc1ccc(CP(C)(C)=O)cc1**

| bond | radicals formed | bond dissociation enthalpy (kJ/mol) |
| --- | --- | --- |
| C-H | COc1[c]cc(CP(C)(C)=O)cc1 + hydrogen atom, [H] | 471 |
| C-H | COc1c[c]c(CP(C)(C)=O)cc1 + hydrogen atom, [H] | 470 |
| C-C | COc1cc[c]cc1 + [CH2]P(C)(C)=O | 440 |
| C-H | [CH2]P(C)(=O)Cc1ccc(OC)cc1 + hydrogen atom, [H] | 430 |
| C-O | methoxy radical, C[O] + CP(C)(=O)Cc1cc[c]cc1 | 426 |
| C-H | [CH2]Oc1ccc(CP(C)(C)=O)cc1 + hydrogen atom, [H] | 408 |
| C-H | COc1ccc([CH]P(C)(C)=O)cc1 + hydrogen atom, [H] | 368 |
| C-P | COc1ccc(C[P](C)=O)cc1 + methyl radical, [CH3] | 360 |
| C-P | [CH2]c1ccc(OC)cc1 + C[P](C)=O | 310 |
| C-O | methyl radical, [CH3] + CP(C)(=O)Cc1ccc([O])cc1 | 268 |

**NNc1nccc2c(NC(=O)Nc3nncc4[nH]cnc34)[nH]cc12**

| bond | radicals formed | bond dissociation enthalpy (kJ/mol) |
| --- | --- | --- |
| C-N | NNc1nccc2[c][nH]cc12 + [NH]C(=O)Nc1nncc2[nH]cnc12 | 495 |
| C-H | NNc1nccc2c(NC(=O)Nc3nncc4[nH][c]nc34)[nH]cc12 + hydrogen atom, [H] | 472 |
| C-H | NNc1nc[c]c2c(NC(=O)Nc3nncc4[nH]cnc34)[nH]cc12 + hydrogen atom, [H] | 460 |
| C-H | NNc1nccc2c(NC(=O)Nc3nn[c]c4[nH]cnc34)[nH]cc12 + hydrogen atom, [H] | 456 |
| C-H | NNc1nccc2c(NC(=O)Nc3nncc4[nH]cnc34)[nH][c]c12 + hydrogen atom, [H] | 448 |
| C-H | NNc1n[c]cc2c(NC(=O)Nc3nncc4[nH]cnc34)[nH]cc12 + hydrogen atom, [H] | 439 |
| C-N | [NH]C(=O)Nc1[nH]cc2c(NN)nccc12 + [c]1nncc2[nH]cnc12 | 396 |
| C-N | NNc1nccc2c(N[C]=O)[nH]cc12 + [NH]c1nncc2[nH]cnc12 | 386 |
| N-H | NNc1nccc2c(NC(=O)[N]c3nncc4[nH]cnc34)[nH]cc12 + hydrogen atom, [H] | 372 |
| C-N | [NH]N + O=C(Nc1[nH]cc2[c]nccc12)Nc1nncc2[nH]cnc12 | 338 |
| N-H | NNc1nccc2c([N]C(=O)Nc3nncc4[nH]cnc34)[nH]cc12 + hydrogen atom, [H] | 320 |
| N-H | [NH]Nc1nccc2c(NC(=O)Nc3nncc4[nH]cnc34)[nH]cc12 + hydrogen atom, [H] | 319 |
| N-H | N[N]c1nccc2c(NC(=O)Nc3nncc4[nH]cnc34)[nH]cc12 + hydrogen atom, [H] | 312 |
| N-H | NNc1nccc2c1=C[N]C=2NC(=O)Nc1nncc2[nH]cnc12 + hydrogen atom, [H] | 311 |
| C-N | [NH]c1[nH]cc2c(NN)nccc12 + O=[C]Nc1nncc2[nH]cnc12 | 303 |
| N-N | amino radical, [NH2] + [NH]c1nccc2c(NC(=O)Nc3nncc4[nH]cnc34)[nH]cc12 | 203 |